Acidities (calculated, gas phase, 298.15 K, ±0.5 kcal/mol)

N#CC(N)(C=O)Cc1ccc(N)cc1:

| ion formed | atom | deprotonation enthalpy (kcal/mol) |
| --- | --- | --- |
| N#CC(N)(C=O)Cc1ccc([NH-])cc1 | N | 355.0 |
| N#CC([NH-])(C=O)Cc1ccc(N)cc1 | N | 361.4 |

N#CC(N)(CBr)B(O)O:

| ion formed | atom | deprotonation enthalpy (kcal/mol) |
| --- | --- | --- |
| N#CC(N)(CBr)B([O-])O | O | 340.7 |

N#CC(N)(CC(=O)O)C1CCC1:

| ion formed | atom | deprotonation enthalpy (kcal/mol) |
| --- | --- | --- |
| N#CC(N)(CC(=O)[O-])C1CCC1 | O | 330.3 |
| N#CC(N)([CH-]C(=O)O)C1CCC1 | C | 352.7 |